## Geometry (calculated, gas phase, Å, at the energy minimum)

21
C8H10ClNO
H -3.128 -2.417 -0.926
H 0.916 2.181 -1.312
C -0.751 -0.826 0.927
C -0.089 -0.120 -0.091
H -0.075 0.265 -2.226
C -2.290 -1.782 -0.683
C -1.623 -1.087 -1.678
C -1.835 -1.635 0.623
N 1.002 0.694 0.208
C -0.541 -0.261 -1.409
H 1.729 2.106 1.504
H 1.965 0.795 -1.648
C 1.135 1.193 1.549
Cl -2.157 -1.236 -3.322
H 0.162 1.424 1.985
H -0.393 -0.768 1.943
O 1.718 0.263 2.440
C 1.607 1.459 -0.863
H 2.513 -0.076 2.022
H 2.462 1.999 -0.466
H -2.328 -2.173 1.421

Structure: CN(CO)c1cccc(Cl)c1